## Computed reaction enthalpies from bond strengths (isolated molecules, 298.15 K, bond dissociation enthalpies in kJ/mol, ±2 kJ/mol)

CSCCCCN + O (water) -> NCO + CCCSC: ΔH 28 kJ/mol
  broken: C-C in CSCCCCN 343, O-H in O (water) 496
  formed: C-O in NCO 387, C-H in CCCSC 424

CC#CCO[N+](=O)[O-] + C (methane) -> CC#CCOC + O=[NH+][O-]: ΔH -37 kJ/mol
  broken: O-N in CC#CCO[N+](=O)[O-] 172, C-H in C (methane) 438
  formed: O-C in CC#CCOC 353, N-H in O=[NH+][O-] 294